Computed conformers of Fc1ccc([C@H]2CCC=C[C@H]2F)cc1 (gas phase, atoms numbered as in the SMILES, hydrogens last, ±0.4 kJ/mol):

| conformer | shape | ΔE (kJ/mol) |
| --- | --- | --- |
| 1 | C4-C5-C6-C7 -54° | 0.0 |
| 2 | C4-C5-C6-C7 -102° | 7.1 |
| 3 | C4-C5-C6-C7 -4° | 17.4 |